Computed conformers (isolated molecules, atoms numbered as in the SMILES, hydrogens last, machine-learned potential, ±0.4 kJ/mol)

**CSCC(=O)O[C@@H](C)CCF**

conformer: shape | energy above the lowest (kJ/mol)
1: C1-S2-C3-C4 -63°; S2-C3-C4-O5 99°; C3-C4-O6-C7 172°; C4-O6-C7-C8 91°; O6-C7-C9-C10 62° | 0.00
2: C1-S2-C3-C4 83°; S2-C3-C4-O5 104°; C3-C4-O6-C7 176°; C4-O6-C7-C8 163°; O6-C7-C9-C10 -41° | 5.78
3: C1-S2-C3-C4 -82°; S2-C3-C4-O5 -98°; C3-C4-O6-C7 -174°; C4-O6-C7-C8 81°; O6-C7-C9-C10 65° | 5.81
4: C1-S2-C3-C4 71°; S2-C3-C4-O5 -87°; C3-C4-O6-C7 -174°; C4-O6-C7-C8 80°; O6-C7-C9-C10 176° | 5.93
5: C1-S2-C3-C4 68°; S2-C3-C4-O5 -8°; C3-C4-O6-C7 179°; C4-O6-C7-C8 82°; O6-C7-C9-C10 63° | 7.17

**N#CN1C[C@@H](Cc2ccccc2)CC1=O**

1: C4-C5-C6-C7 -63°; C5-C6-C7-C8 105° | 0.00
2: C4-C5-C6-C7 178°; C5-C6-C7-C8 74° | 1.21
3: C4-C5-C6-C7 -179°; C5-C6-C7-C8 77° | 1.72
4: C4-C5-C6-C7 56°; C5-C6-C7-C8 87° | 2.77
5: C4-C5-C6-C7 62°; C5-C6-C7-C8 88° | 3.24

**O=S(=O)(Nc1ccc(Cl)cc1)c1cnc2nscc2c1**

1: O1-S2-N4-C5 -60°; S2-N4-C5-C6 -115°; O1-S2-C12-C13 -165° | 0.00
2: O1-S2-N4-C5 59°; S2-N4-C5-C6 116°; O1-S2-C12-C13 167° | 0.06
3: O1-S2-N4-C5 -61°; S2-N4-C5-C6 65°; O1-S2-C12-C13 -167° | 0.08
4: O1-S2-N4-C5 172°; S2-N4-C5-C6 67°; O1-S2-C12-C13 168° | 2.87

**OCNN[C@@H]1CC[C@@H]2[C@@H]3CCC[C@H]3[C@@H](OC(F)(F)F)N[C@@H]21**

1: H22-O1-C2-N3 -58°; O1-C2-N3-N4 177°; C2-N3-N4-C5 -154°; N3-N4-C5-C6 -170°; C13-C14-O15-C16 -154°; C7 on C8 axial; C10 on C9 equatorial; C12 on C13 equatorial; O15 on C14 axial; C5 on C21 equatorial | 0.00
2: H22-O1-C2-N3 53°; O1-C2-N3-N4 68°; C2-N3-N4-C5 41°; N3-N4-C5-C6 -174°; C13-C14-O15-C16 -163°; C7 on C8 axial; C10 on C9 equatorial; C12 on C13 equatorial; O15 on C14 axial; C5 on C21 equatorial | 0.38
3: H22-O1-C2-N3 56°; O1-C2-N3-N4 -179°; C2-N3-N4-C5 -92°; N3-N4-C5-C6 -74°; C13-C14-O15-C16 -145°; C7 on C8 axial; C10 on C9 equatorial; C12 on C13 equatorial; O15 on C14 axial; C5 on C21 equatorial | 6.99
4: H22-O1-C2-N3 -57°; O1-C2-N3-N4 179°; C2-N3-N4-C5 -157°; N3-N4-C5-C6 -72°; C13-C14-O15-C16 -146°; C7 on C8 axial; C10 on C9 equatorial; C12 on C13 equatorial; O15 on C14 axial; C5 on C21 equatorial | 7.32
5: H22-O1-C2-N3 -54°; O1-C2-N3-N4 -74°; C2-N3-N4-C5 156°; N3-N4-C5-C6 -69°; C13-C14-O15-C16 -146°; C7 on C8 axial; C10 on C9 equatorial; C12 on C13 equatorial; O15 on C14 axial; C5 on C21 equatorial | 7.38

**OCNN[C@@H]1CC[C@@H]2[C@@H]3CCC[C@H]3[C@@H](OC(F)(F)F)N[C@H]21**

1: H22-O1-C2-N3 67°; O1-C2-N3-N4 -72°; C2-N3-N4-C5 108°; N3-N4-C5-C6 56°; C13-C14-O15-C16 -151°; hydrogen bond O1-H···N20 2.02 Å | 0.00
2: H22-O1-C2-N3 -159°; O1-C2-N3-N4 56°; C2-N3-N4-C5 83°; N3-N4-C5-C6 -178°; C13-C14-O15-C16 -148° | 3.36
3: H22-O1-C2-N3 -173°; O1-C2-N3-N4 -71°; C2-N3-N4-C5 86°; N3-N4-C5-C6 167°; C13-C14-O15-C16 -149°; hydrogen bond N20-H···O1 2.20 Å | 5.74
4: H22-O1-C2-N3 51°; O1-C2-N3-N4 -58°; C2-N3-N4-C5 159°; N3-N4-C5-C6 176°; C13-C14-O15-C16 -146° | 9.06
5: H22-O1-C2-N3 59°; O1-C2-N3-N4 75°; C2-N3-N4-C5 -164°; N3-N4-C5-C6 174°; C13-C14-O15-C16 -147° | 15.58

**OCNN[C@@H]1CC[C@@H]2[C@H]3CCC[C@@H]3[C@@H](OC(F)(F)F)N[C@H]21**

1: H22-O1-C2-N3 70°; O1-C2-N3-N4 -58°; C2-N3-N4-C5 -145°; N3-N4-C5-C6 67°; C13-C14-O15-C16 -137°; C7 on C8 equatorial; C10 on C9 equatorial; C12 on C13 equatorial; O15 on C14 equatorial; C5 on C21 equatorial | 0.00
2: H22-O1-C2-N3 78°; O1-C2-N3-N4 -59°; C2-N3-N4-C5 -154°; N3-N4-C5-C6 -66°; C13-C14-O15-C16 -143°; C7 on C8 equatorial; C10 on C9 equatorial; C12 on C13 equatorial; O15 on C14 equatorial; C5 on C21 equatorial | 0.25
3: H22-O1-C2-N3 -58°; O1-C2-N3-N4 68°; C2-N3-N4-C5 -150°; N3-N4-C5-C6 -178°; C13-C14-O15-C16 -142°; C7 on C8 equatorial; C10 on C9 equatorial; C12 on C13 equatorial; O15 on C14 equatorial; C5 on C21 equatorial | 2.03
4: H22-O1-C2-N3 -78°; O1-C2-N3-N4 59°; C2-N3-N4-C5 155°; N3-N4-C5-C6 -66°; C13-C14-O15-C16 -143°; C7 on C8 equatorial; C10 on C9 equatorial; C12 on C13 equatorial; O15 on C14 equatorial; C5 on C21 equatorial | 3.73